# Computed bond lengths and angles (isolated molecules, atoms numbered as in the SMILES, hydrogens last)

## CP(C)C(=O)CC(=O)CC(=O)O

bond	length (Å)
C1-P2	1.838
P2-C3	1.828
P2-C4	1.843
C4=O5	1.216
C4-C6	1.526
C6-C7	1.517
C7=O8	1.207
C7-C9	1.518
C9-C10	1.506
C10=O11	1.204
C10-O12	1.341

angle	value (degrees)
C1-P2-C3	102.0
C1-P2-C4	100.6
C3-P2-C4	98.5
P2-C4-O5	122.4
P2-C4-C6	117.4
O5-C4-C6	120.0
C4-C6-C7	111.9
C6-C7-O8	121.7
C6-C7-C9	117.5
O8-C7-C9	120.8
C7-C9-C10	110.7
C9-C10-O11	125.6
C9-C10-O12	111.2
O11-C10-O12	123.2

## O[C@H](Cl)/C=C/Cc1ccccc1

bond	length (Å)
O1-C2	1.378
C2-Cl3	1.825
C2-C4	1.494
C4=C5	1.332
C5-C6	1.506
C6-C7	1.503
C7:C8	1.394
C8:C9	1.390
C9:C10	1.391
C10:C11	1.391
C11:C12	1.391
C12:C7	1.394

angle	value (degrees)
O1-C2-Cl3	110.5
O1-C2-C4	115.6
Cl3-C2-C4	107.3
C2-C4-C5	123.3
C4-C5-C6	125.2
C5-C6-C7	114.3
C6-C7-C8	120.4
C6-C7-C12	120.8
C8-C7-C12	118.7
C7-C8-C9	120.8
C8-C9-C10	120.1
C9-C10-C11	119.6
C10-C11-C12	120.1
C11-C12-C7	120.7

## CC(C)c1ccc2c(Br)c[nH]c2c1

bond	length (Å)
C1-C2	1.528
C2-C3	1.528
C2-C4	1.512
C4:C5	1.414
C5:C6	1.380
C6:C7	1.400
C7:C8	1.429
C8-Br9	1.867
C8:C10	1.365
C10:N11	1.378
N11:C12	1.374
C12:C13	1.397
C13:C4	1.385
C12:C7	1.408

angle	value (degrees)
C1-C2-C3	110.6
C1-C2-C4	111.5
C3-C2-C4	111.5
C2-C4-C5	120.2
C2-C4-C13	120.2
C5-C4-C13	119.7
C4-C5-C6	122.1
C5-C6-C7	118.6
C6-C7-C8	134.6
C6-C7-C12	119.3
C8-C7-C12	106.1
C7-C8-Br9	125.8
C7-C8-C10	108.2
Br9-C8-C10	126.0